Bonds broken and formed (calculated, gas phase, 298.15 K, bond dissociation enthalpies in kJ/mol, from a machine-learned potential, ±2 kJ/mol)

CSCC(C)C1CC1 + O → CSCC(O)C1CC1 + C; broken C-C in CSCC(C)C1CC1 356, O-H in O 496; formed C-O in CSCC(O)C1CC1 392, C-H in C 438; ΔH 852 - 830 = 22 kJ/mol

CC(C)(CC(N)=O)C(F)(F)F + CCl → CC(F)(F)F + CC(C)(Cl)CC(N)=O; broken C-C in CC(C)(CC(N)=O)C(F)(F)F 408, C-Cl in CCl 350; formed C-C in CC(F)(F)F 430, C-Cl in CC(C)(Cl)CC(N)=O 355; ΔH 758 - 785 = -27 kJ/mol

O=C(NCBr)c1cccc(Cl)c1 + F → FCBr + NC(=O)c1cccc(Cl)c1; broken C-N in O=C(NCBr)c1cccc(Cl)c1 394, F-H in F 570; formed C-F in FCBr 458, N-H in NC(=O)c1cccc(Cl)c1 463; ΔH 964 - 921 = 43 kJ/mol

C=Cn1cnnc1C + Cl → C=Cn1cnnc1CCl + [H][H]; broken C-H in C=Cn1cnnc1C 386, Cl-H in Cl 431; formed C-Cl in C=Cn1cnnc1CCl 302, H-H in [H][H] 435; ΔH 817 - 737 = 80 kJ/mol

C=CCCC(C)OC(=O)CCc1ccccc1 + Cl → C=CCl + CCC(C)OC(=O)CCc1ccccc1; broken C-C in C=CCCC(C)OC(=O)CCc1ccccc1 420, Cl-H in Cl 431; formed C-Cl in C=CCl 396, C-H in CCC(C)OC(=O)CCc1ccccc1 426; ΔH 851 - 822 = 29 kJ/mol